# Calculated bonds broken and formed (isolated molecules, 298.15 K, bond dissociation enthalpies in kJ/mol, ±1.9 kJ/mol)

BrCC#CCBr + CCl -> CC#CCBr + ClCBr: ΔH -1.1 kJ/mol
  broken: C-C in BrCC#CCBr 512.9, C-Cl in CCl 349.7
  formed: C-C in CC#CCBr 530.9, C-Cl in ClCBr 332.8

CSCCC[N+](=O)[O-] + ClCl -> O=[N+]([O-])CCCl + CSCCl: ΔH -78.0 kJ/mol
  broken: C-C in CSCCC[N+](=O)[O-] 347.4, Cl-Cl in ClCl 242.0
  formed: C-Cl in O=[N+]([O-])CCCl 349.4, C-Cl in CSCCl 318.0

BrC1C=CC1 + S -> SC1=CC(Br)C1 + [H][H]: ΔH 34.4 kJ/mol
  broken: C-H in BrC1C=CC1 469.3, S-H in S 380.5
  formed: C-S in SC1=CC(Br)C1 380.0, H-H in [H][H] 435.4